## Geometry (calculated, isolated molecules, Å, at the energy minimum)

### O=[N+]([O-])/C=C\C=C/S, C4H5NO2S

13
C4H5NO2S
H -2.648 1.098 0.253
H -3.789 -0.704 1.300
N 2.355 0.565 -0.815
C 0.343 -0.551 0.110
C -1.933 0.298 0.372
S -2.557 -1.171 1.087
H 0.019 -1.486 0.553
H 2.302 -1.381 -0.052
O 1.753 1.592 -1.100
C -0.660 0.477 -0.029
O 3.554 0.386 -0.998
H -0.384 1.422 -0.464
C 1.645 -0.545 -0.216

Rotational constants (GHz): 6.712, 0.660, 0.601

### O=[N+]([O-])/C=C/C=C/c1ccc(F)cc1, C10H8FNO2

22
C10H8FNO2
H -3.062 0.016 -0.099
H -1.125 0.693 1.136
H -2.485 -1.513 -2.713
H -0.362 -0.819 -1.414
C 1.346 1.090 1.871
O -4.860 -1.632 -3.023
O -5.120 -0.530 -1.169
C 0.974 0.393 0.717
N -4.428 -1.059 -2.028
F 4.937 0.863 1.711
C 3.321 0.016 0.236
H 4.108 -0.392 -0.379
H 1.731 -0.686 -0.991
C 3.644 0.714 1.389
C -0.446 0.251 0.413
C -2.987 -1.025 -1.895
H 0.577 1.507 2.507
C 2.681 1.257 2.217
C -2.415 -0.433 -0.842
C -0.988 -0.363 -0.657
C 1.985 -0.140 -0.094
H 2.976 1.792 3.107

Rotational constants (GHz): 3.471, 0.186, 0.176

### O=[N+]([O-])/C=C\C=C/c1ccc(F)cc1, C10H8FNO2

22
C10H8FNO2
H -1.727 3.291 -0.636
C 0.050 -0.911 -1.192
O -2.877 1.418 -2.961
H -1.118 0.032 -2.651
O -3.257 3.489 -2.432
H 0.232 -1.741 -1.864
C 2.531 -1.736 1.507
F 2.422 -1.439 3.831
C 1.921 -1.605 0.268
C 0.650 -1.033 0.142
C 1.843 -1.308 2.629
H 2.442 -1.939 -0.619
N -2.681 2.418 -2.280
H -0.244 1.517 -0.088
C -1.713 2.377 -1.204
C -0.690 0.113 -1.666
C -0.887 1.353 -0.944
H 0.060 -0.475 3.458
H 3.517 -2.164 1.613
H -1.028 -0.252 1.235
C 0.573 -0.768 2.554
C -0.020 -0.636 1.304

Rotational constants (GHz): 2.178, 0.248, 0.230